# Calculated enthalpies of isomers (gas phase, 298.15 K, ±1.1 kJ/mol)

## C11H13NO2

isomer: ΔH relative to the lowest isomer listed (kJ/mol)
- CC(=O)C/C=C(/O)Cc1ccncc1: 17.3
- CC(=O)C/C=C(\O)Cc1ccncc1: 0.0

## C4H10ClNO

- NCCOCCCl: 48.2
- CN(C)C[C@@H](O)Cl: 33.7
- N[C@@H](CO)CCCl: 0.0

## C17H29NS

- CS[C@@H]1CC[C@H]2C[C@@H](/C=C\[C@@H]3CCNC3)CCC[C@@H]21: 14.1
- CS[C@@H]1CC[C@@H]2C[C@@H](/C=C/[C@H]3CCNC3)CCC[C@@H]21: 12.9
- CS[C@@H]1CC[C@@H]2C[C@H](/C=C\[C@@H]3CCNC3)CCC[C@H]21: 4.4
- CS[C@@H]1CC[C@H]2C[C@@H](/C=C/[C@H]3CCNC3)CCC[C@H]21: 0.0

## C10H17NO

- CC(=O)C/C=C\[C@@H]1C[C@@H]1N(C)C: 3.8
- CC(=O)C/C=C\[C@@H]1C[C@H]1N(C)C: 2.6
- CC(=O)C/C=C/[C@@H]1C[C@H]1N(C)C: 0.8
- CC(=O)C/C=C/[C@@H]1C[C@@H]1N(C)C: 0.0